Reaction thermochemistry, computed (isolated molecules, 298.15 K, from a machine-learned potential, ±0.03 eV):

reaction: type, heat of reaction (eV)
N#CC[SiH2]Cc1cccs1 + ClCl (chlorine) -> N#CC(Cl)[SiH2]Cc1cccs1 + Cl (hydrogen chloride): chlorination of a saturated carbon, -0.908
N#CC[SiH2]Cc1cccs1 + O[N+](=O)[O-] (nitric acid) -> N#CC[SiH2]Cc1ccc([N+](=O)[O-])s1 + O (water): nitration of the aromatic ring with nitric acid, -1.160
N#C[SiH2]CC(=O)O + C (methane) -> CC(=O)O (acetic acid) + C[SiH2]C#N: exchange of groups with methane, -0.007
N#C[SiH2]CC(=O)O + CN (methylamine) -> CNC(=O)C[SiH2]C#N + O (water): condensation of the acid with methylamine, -0.360
N#C[SiH2]CCN + ClCl (chlorine) -> N#C[SiH2]C(Cl)CN + Cl (hydrogen chloride): chlorination of a saturated carbon, -1.132
N#C[SiH2]CCN + ClCl (chlorine) -> N#C[SiH2]CC(N)Cl + Cl (hydrogen chloride): chlorination of a saturated carbon, -1.503
N#C[SiH2]CCO + ClCl (chlorine) -> N#C[SiH2]C(Cl)CO + Cl (hydrogen chloride): chlorination of a saturated carbon, -1.162
N#C[SiH2]CCO + C (methane) -> CCO (ethanol) + C[SiH2]C#N: exchange of groups with methane, 0.041
N#Cc1ccc(C[SiH2]Cc2ccccc2)cc1 + ClCl (chlorine) -> N#Cc1ccc(C(Cl)[SiH2]Cc2ccccc2)cc1 + Cl (hydrogen chloride): chlorination of a saturated carbon, -1.147
N#Cc1ccc(C[SiH2]Cc2ccccc2)cc1 + ClCl (chlorine) -> N#Cc1ccc(C[SiH2]Cc2ccccc2Cl)cc1 + Cl (hydrogen chloride): chlorination of the aromatic ring, -1.309
N#Cc1ccc(C[SiH2]F)cc1 + O (water) -> NC(=O)c1ccc(C[SiH2]F)cc1: addition of water to the C≡N bond, -0.759
N#Cc1ccc(C[SiH2]F)cc1 + C (methane) -> C[SiH2]F + Cc1ccc(C#N)cc1: exchange of groups with methane, 0.032